Tautomeric equilibria (computed, isolated molecules, 298.15 K, ±2 kJ/mol)

{"tautomer_a": "CC(C=O)=[N+]([O-])O", "tautomer_b": "CC(C=O)[N+](=O)[O-]", "delta_h_a_to_b_kj_per_mol": -7, "delta_g_a_to_b_kj_per_mol": -13}
{"tautomer_a": "CC(=CO)[N+](=O)[O-]", "tautomer_b": "CC(C=O)[N+](=O)[O-]", "delta_h_a_to_b_kj_per_mol": 8, "delta_g_a_to_b_kj_per_mol": 2}
{"tautomer_a": "CC(=CO)c1ccc(Cl)cc1", "tautomer_b": "CC(C=O)c1ccc(Cl)cc1", "delta_h_a_to_b_kj_per_mol": -22, "delta_g_a_to_b_kj_per_mol": -24}
{"tautomer_a": "CC(=CO)c1ccc(F)cc1", "tautomer_b": "CC(C=O)c1ccc(F)cc1", "delta_h_a_to_b_kj_per_mol": -22, "delta_g_a_to_b_kj_per_mol": -24}
{"tautomer_a": "CC(=CO)c1ccc(N)cc1", "tautomer_b": "CC(C=O)c1ccc(N)cc1", "delta_h_a_to_b_kj_per_mol": -22, "delta_g_a_to_b_kj_per_mol": -24}